**Calculated geometry and vibrations (isolated molecules, Å, at the energy minimum)**

C#C[C@H]1SCC[C@H]1C(=O)c1nn[nH]n1, C8H8N4OS:

22
C#C[C@H]1SCC[C@H]1C(=O)c1nn[nH]n1
C -0.4000 -0.2324 0.7093
H 0.3854 -2.2045 0.9513
C -0.0601 -1.0374 -1.6228
H -1.0700 0.4633 1.2230
O 1.9720 -0.0577 1.0148
N -0.1277 2.4402 -0.4595
C -1.7345 -2.1492 1.3650
N 0.2866 3.5485 -1.0111
C -0.3365 -1.5574 1.4492
S -2.3513 -1.7645 -0.3092
C -1.0396 -0.5327 -0.6662
N 2.1010 2.4044 -0.4059
H -0.0143 -1.4280 2.4812
C 0.7868 -1.4319 -2.3849
C 0.9839 1.7547 -0.0970
N 1.6066 3.4884 -0.9615
H -2.4003 -1.6972 2.0980
H 2.1874 4.2227 -1.3316
H -1.5146 0.3600 -1.0658
H 1.5221 -1.7913 -3.0611
C 0.9553 0.4294 0.5836
H -1.7383 -3.2273 1.5012

Harmonic vibrations (cm^-1): 33, 49, 60, 98, 107, 162, 189, 206, 236, 290, 330, 393, 449, 498, 531, 567, 637, 647, 658, 691, 707, 742, 755, 764, 826, 875, 886, 958, 1006, 1022, 1040, 1054, 1094, 1104, 1123, 1144, 1202, 1211, 1225, 1270, 1282, 1302, 1315, 1342, 1344, 1388, 1470, 1489, 1505, 1532, 1771, 2169, 3044, 3068, 3069, 3112, 3119, 3134, 3462, 3647
Zero-point energy: 100.6 kcal/mol
Entropy at 298.15 K (vibrations below 60 cm^-1 counted as 60): 472.3 J/(mol K)
Rotational constants (GHz): 1.193, 0.406, 0.390

C#C[C@H]1SCC[C@@H]1C(=O)c1nn[nH]n1, C8H8N4OS:

22
C#C[C@H]1SCC[C@@H]1C(=O)c1nn[nH]n1
C 0.1741 -2.0249 -0.3173
N 0.9072 -3.8395 -0.8768
H 1.0672 2.5607 -1.3779
H 0.0513 0.4772 -2.0969
C -0.0125 2.4828 -1.2655
H -1.8244 1.2444 1.1574
O -1.7594 -1.1896 0.7208
H -1.5366 0.9723 -1.4782
C -0.6847 -0.9371 0.2305
C -0.4598 1.0303 -1.3092
H 0.9447 0.4428 0.2029
N -0.1446 -3.3150 -0.2882
C -0.1388 0.4641 0.0772
C -0.7542 1.4333 1.0880
H -0.4939 3.0875 -2.0299
N 1.8320 -2.9747 -1.2604
S -0.4991 3.1099 0.3751
N 1.3750 -1.8048 -0.9070
C 0.3370 1.1964 3.5025
H 1.0102 -4.8302 -1.0254
H 0.7703 1.0988 4.4667
C -0.1609 1.3153 2.4117

Harmonic vibrations (cm^-1): 28, 40, 55, 95, 100, 159, 200, 204, 235, 284, 320, 434, 444, 456, 529, 546, 638, 648, 658, 670, 702, 734, 744, 792, 847, 876, 916, 987, 1014, 1022, 1044, 1056, 1087, 1114, 1133, 1142, 1190, 1212, 1226, 1271, 1296, 1306, 1323, 1343, 1358, 1396, 1470, 1488, 1502, 1531, 1770, 2176, 3049, 3070, 3076, 3090, 3110, 3132, 3464, 3646
Zero-point energy: 100.7 kcal/mol
Entropy at 298.15 K (vibrations below 60 cm^-1 counted as 60): 474.4 J/(mol K)
Rotational constants (GHz): 1.169, 0.377, 0.332